# Conformers, computed (gas phase, atoms numbered as in the SMILES, hydrogens last, ±0.4 kJ/mol)

## N=C(Cc1ccccc1)OCCO

conformer: shape | relative energy (kJ/mol)
1: N1-C2-C3-C4 -1°; C2-C3-C4-C5 -85°; N1-C2-O10-C11 -7°; C2-O10-C11-C12 73°; O10-C11-C12-O13 -94°; hydrogen bond O13-H···N1 1.90 Å | 0.0
2: N1-C2-C3-C4 -4°; C2-C3-C4-C5 92°; N1-C2-O10-C11 -1°; C2-O10-C11-C12 178°; O10-C11-C12-O13 63° | 6.0
3: N1-C2-C3-C4 108°; C2-C3-C4-C5 112°; N1-C2-O10-C11 -9°; C2-O10-C11-C12 73°; O10-C11-C12-O13 -96°; hydrogen bond O13-H···N1 1.90 Å | 7.2
4: N1-C2-C3-C4 -118°; C2-C3-C4-C5 83°; N1-C2-O10-C11 8°; C2-O10-C11-C12 167°; O10-C11-C12-O13 -62° | 9.1
5: N1-C2-C3-C4 -120°; C2-C3-C4-C5 -103°; N1-C2-O10-C11 7°; C2-O10-C11-C12 170°; O10-C11-C12-O13 -62° | 9.4

## CC(C)C/C=C/c1cccc(Cl)c1

1: C1-C2-C4-C5 63°; C2-C4-C5-C6 -118°; C5-C6-C7-C8 166° | 0.0
2: C1-C2-C4-C5 -63°; C2-C4-C5-C6 119°; C5-C6-C7-C8 8° | 0.3
3: C1-C2-C4-C5 -66°; C2-C4-C5-C6 113°; C5-C6-C7-C8 167° | 2.7
4: C1-C2-C4-C5 62°; C2-C4-C5-C6 114°; C5-C6-C7-C8 11° | 3.0
5: C1-C2-C4-C5 65°; C2-C4-C5-C6 -110°; C5-C6-C7-C8 18° | 3.1